**Geometry, calculated (gas phase, Å, at the energy minimum)**

29
C13H15N
C -2.275 -1.893 -0.071
H 0.822 0.791 2.517
H -3.383 1.141 -1.316
H -3.288 0.660 0.368
H 3.214 1.400 2.638
H -4.109 -1.229 -0.999
C -0.795 -1.527 -0.033
N 6.085 1.633 0.681
C -3.049 -0.973 -1.008
H 1.255 -0.083 -1.650
C -2.853 0.488 -0.621
C 1.675 0.240 -0.707
H 3.638 0.520 -1.531
H -1.241 1.896 -0.287
H -0.956 0.760 -1.595
H -2.694 -1.123 -2.032
C -0.596 -0.060 0.362
C 4.963 1.350 0.627
H -2.690 -1.809 0.938
C -1.374 0.855 -0.588
C 0.863 0.309 0.429
H -0.256 -2.171 0.663
H -2.393 -2.934 -0.375
C 1.437 0.731 1.628
C 3.017 0.578 -0.649
H -0.356 -1.692 -1.022
H -1.015 0.071 1.366
C 2.779 1.075 1.704
C 3.575 0.998 0.561
SMILES: (4-cyanophenyl)cyclohexane (N#Cc1ccc(C2CCCCC2)cc1)

24
C8H14Si2
C 0.468 2.306 1.687
H -0.476 -0.590 -2.429
C 0.339 1.515 -0.586
H -0.519 3.356 0.095
C 0.042 2.475 0.373
C 1.191 1.170 2.032
H 1.525 1.030 3.050
H 0.416 -2.081 -2.624
H -1.904 -3.098 -1.340
H 2.044 -0.675 1.343
H -1.546 0.079 1.595
C 0.117 -1.331 -1.887
H 0.238 3.053 2.433
Si -0.994 -2.175 -0.621
Si -2.317 -0.705 0.612
H -0.154 -2.990 0.290
C 1.064 0.368 -0.251
H 1.951 -0.214 -2.100
C 1.483 0.209 1.068
H -3.000 0.226 -0.316
C 1.372 -0.673 -1.296
H 0.010 1.658 -1.608
H 2.007 -1.441 -0.850
H -3.358 -1.473 1.332
SMILES: [SiH3][SiH2]CCc1ccccc1

20
C5H12O2S
H 2.514 1.020 -3.144
S -1.991 1.509 1.504
O 1.474 -0.584 -0.427
H 3.425 -0.074 -2.093
H -3.279 -0.511 1.305
H 0.465 0.632 -1.761
O -0.763 -0.445 0.227
H -4.098 0.750 2.245
C 0.353 -1.273 0.028
H 0.027 -2.022 -0.698
H 0.278 1.149 1.055
C 1.308 -0.063 -1.742
C -0.553 0.480 1.280
H -0.332 -0.062 2.205
H 0.656 -1.745 0.965
H 1.079 -0.887 -2.426
H 2.801 1.450 -1.455
C 2.591 0.625 -2.133
H -2.805 -0.200 2.996
C -3.149 0.251 2.068
SMILES: CCOCOCSC

19
C6H10BrNO
H -1.307 1.335 0.050
C 0.836 1.718 0.216
C -0.363 0.946 -0.327
H 1.235 -0.645 1.765
H 1.077 2.605 -0.362
N -0.113 -0.408 0.158
O -0.663 -2.550 0.560
H -2.866 -2.114 -0.563
H 2.807 0.938 0.825
H 0.648 2.011 1.252
C -0.975 -1.455 0.117
H -0.383 0.977 -1.418
Br 2.642 0.451 -1.593
H -2.889 -0.480 0.124
H -2.224 -0.736 -1.487
C 1.945 0.677 0.222
C -2.325 -1.178 -0.496
C 1.238 -0.588 0.672
H 1.680 -1.503 0.287
SMILES: CC(=O)N1CC[C@H](Br)C1

33
C12H13N5O2S
H 1.025 -1.451 0.760
H 3.647 0.318 -2.296
H 2.778 3.879 -0.037
S -1.644 -2.428 1.905
H 1.208 -2.853 -0.045
N 1.301 0.866 0.032
N 1.617 -1.939 0.097
H -3.550 -2.576 -2.101
C 2.028 0.231 -0.890
N -3.125 -3.162 -0.265
C -0.326 1.901 1.989
H 4.168 2.698 -1.780
N -4.060 -2.807 -1.259
H 0.152 1.116 2.575
C 1.587 2.138 0.309
C -1.223 1.286 0.940
C 2.605 2.850 -0.312
H -3.463 -3.926 0.294
N -1.113 -0.874 2.068
C -2.484 -2.155 0.421
H 0.659 -1.175 -1.667
O 0.908 3.933 1.692
H -4.576 -1.982 -0.970
H 2.352 -1.650 -1.836
C 3.362 2.191 -1.270
C 1.632 -1.194 -1.158
C 3.072 0.863 -1.561
H -0.929 2.526 2.646
C -2.338 -0.836 0.073
C 0.731 2.784 1.358
H -2.743 -0.355 -0.801
O -1.707 1.949 0.047
C -1.551 -0.166 1.043
SMILES: NCc1cccc(C(=O)CC(=O)c2cc(NN)sn2)n1

28
C12H15N
H 2.335 -1.150 -0.011
C 2.728 -2.327 -1.756
H -2.290 -0.313 1.405
H -0.285 0.745 2.860
H -0.819 -1.636 -2.875
H -2.687 0.926 3.526
C 1.320 1.413 0.119
H 0.726 -3.037 -4.199
C -0.812 1.609 2.456
C -1.057 1.424 0.933
C 0.189 -1.808 -2.524
H 1.168 2.485 -0.017
H -0.324 2.521 2.791
N 2.316 -2.863 -2.908
C -2.406 0.764 1.285
C 1.939 -1.521 -0.945
C -2.336 1.473 2.655
H -1.239 2.410 0.494
H 1.973 1.053 -0.671
H -3.258 0.966 0.639
C 0.629 -1.233 -1.330
H 1.835 1.287 1.075
H -2.825 2.445 2.623
C -0.011 0.718 0.132
H 3.743 -2.560 -1.461
C -0.292 -0.418 -0.525
C 1.057 -2.596 -3.268
H -1.315 -0.776 -0.501
SMILES: C/C(=C\c1ccncc1)C1CCC1